Tautomers, computed (gas phase, 298.15 K, from a machine-learned potential, ±0.5 kcal/mol)

| tautomer A | tautomer B | ΔH (A to B) (kcal/mol) | ΔG (A to B) (kcal/mol) | B at equilibrium (%) |
| --- | --- | --- | --- | --- |
| CN(CS)C(=O)CCC#N | CN(CS)C(O)=CCC#N | 25.5 | 25.9 | <1 |
| CC(=O)NCCC(C)C(C)=O | C=C(O)NCCC(C)C(C)=O | 25.2 | 25.9 | <1 |
| CC(=O)NCCC(C)C(C)=O | C=C(O)NCCC(C)C(=C)O | 39.3 | 40.0 | <1 |
| CC(=O)NCCC(C)C(C)=O | CC(=O)NCCC(C)=C(C)O | 9.4 | 9.6 | <1 |
| CC(=O)NCCC(C)C(C)=O | C=C(O)C(C)CCN=C(C)O | 26.9 | 28.4 | <1 |
| NC(N)C(=O)NCC1CC1 | N=C(N)C(O)NCC1CC1 | 11.4 | 11.7 | <1 |
| NC(N)C(=O)NCC1CC1 | NC(N)C(O)=NCC1CC1 | 13.2 | 13.7 | <1 |
| NC(N)C(=O)NCC1CC1 | NC(N)=C(O)NCC1CC1 | 25.6 | 25.3 | <1 |
| NCCC(F)C(=O)NCN | NCCC(F)=C(O)NCN | 25.0 | 25.1 | <1 |
| NCCC(F)C(=O)NCN | NCCC(F)C(O)=NCN | 15.3 | 15.5 | <1 |
| Sc1cccc(C=CCc2ccccc2)c1 | S=C1C=CC=C(C=CCc2ccccc2)C1 | 21.4 | 21.8 | <1 |
| COC(=O)c1cc(C2CC2)n[nH]1 | COC(O)=C1C=C(C2CC2)N=N1 | 33.0 | 33.1 | <1 |
| COC(=O)c1cc(C2CC2)n[nH]1 | COC(=O)C1C=C(C2CC2)N=N1 | 32.2 | 31.8 | <1 |
| COC(=O)c1cc(C2CC2)n[nH]1 | COC(=O)c1cc(C2CC2)[nH]n1 | 3.1 | 2.9 | <1 |
| CC1NCCC1C(N)=O | CC1NCCC1=C(N)O | 24.9 | 24.1 | <1 |
| CC1NCCC1C(N)=O | CC1NCCC1C(=N)O | 12.6 | 12.4 | <1 |
| C#Cc1cccc(C(=O)CCN)c1 | C#Cc1cccc(C(O)=CCN)c1 | 7.0 | 7.4 | <1 |